Isomers (computed, gas phase, 298.15 K):

C6H5NO4 (±0.9 kJ/mol):

isomer	ΔH relative to the lowest isomer listed (kJ/mol)
O=[N+]([O-])[C@H]1O[C@@H]1c1ccco1	0.0
O=[N+]([O-])[C@H]1O[C@H]1c1ccco1	8.7

C15H23NO3 (±1.2 kJ/mol):

isomer	ΔH relative to the lowest isomer listed (kJ/mol)
CC(=O)N[C@H]1CC[C@H]2[C@H](C1)[C@@H](C=O)CC[C@@H]2C(C)=O	0.0
CC(=O)N[C@H]1CC[C@@H]2[C@H](C1)[C@H](C=O)CC[C@H]2C(C)=O	8.8
CC(=O)N[C@H]1CC[C@H]2[C@@H](C1)[C@H](C=O)CC[C@@H]2C(C)=O	12.5
CC(=O)N[C@H]1CC[C@@H]2[C@H](C1)[C@H](C=O)CC[C@@H]2C(C)=O	46.1

C11H9NS (±2 kJ/mol):

isomer	ΔH relative to the lowest isomer listed (kJ/mol)
c1cc2ccc3c(c2cn1)SCC3	0.0
c1ccc(Sc2ccncc2)cc1	53.6
C(=N\c1ccsc1)/c1ccccc1	89.4
C(=N\c1cccs1)/c1ccccc1	92.1
C(=C\c1cccs1)/c1cccnc1	96.2

C2H3FN2O2 (±1.4 kJ/mol):

isomer	ΔH relative to the lowest isomer listed (kJ/mol)
O=CNC(=O)NF	0.0
N=C(F)C[N+](=O)[O-]	153.3
O=[N+]([O-])C/N=C\F	188.5
O=[N+]([O-])[C@H]1N[C@@H]1F	244.1

C12H24O2 (±1 kJ/mol):

isomer	ΔH relative to the lowest isomer listed (kJ/mol)
CC(C)(C)CO[C@H]1CC[C@@H](CCO)C1	0.0
CC(C)(C)CO[C@H]1CC[C@H](CCO)C1	1.4

C9H18SSi (±0.9 kJ/mol):

isomer	ΔH relative to the lowest isomer listed (kJ/mol)
C[Si](C)(C)[C@H]1CCC=C[C@H]1S	0.0
C[Si](C)(C)[C@H]1CCC=C[C@@H]1S	3.1

C11H12N2O2 (±1 kJ/mol):

isomer	ΔH relative to the lowest isomer listed (kJ/mol)
NC/C=C/C=C/c1ccc([N+](=O)[O-])cc1	0.0
NC/C=C\C=C\c1ccc([N+](=O)[O-])cc1	6.7
NC/C=C/C=C\c1ccc([N+](=O)[O-])cc1	9.4
NC/C=C\C=C/c1ccc([N+](=O)[O-])cc1	17.6

C11H18O2 (±1 kJ/mol):

isomer	ΔH relative to the lowest isomer listed (kJ/mol)
C=C(C)C(=O)/C=C\[C@H](O)C(C)(C)C	0.0
C=C(C)C(=O)/C=C/[C@H](O)C(C)(C)C	0.5